A molecule relaxed and distorted, calculated positions (Å). Atoms in the order of the SMILES, hydrogens last

CC(=O)C/N=C/C=C\c1ccccc1:

Relaxed:
atom  x (Å)   y (Å)   z (Å)
C1    -0.935  -4.068  2.012
C2    0.313   -3.742  1.242
O3    0.814   -4.508  0.450
C4    0.974   -2.397  1.516
N5    0.005   -1.371  1.829
C6    0.039   -0.318  1.107
C7    -0.883  0.779   1.363
C8    -1.027  1.876   0.597
C9    -0.380  2.155   -0.693
C10   -0.213  1.174   -1.677
C11   0.402   1.479   -2.885
C12   0.857   2.770   -3.132
C13   0.674   3.761   -2.172
C14   0.052   3.457   -0.969
H15   -0.782  -3.881  3.074
H16   -1.210  -5.102  1.836
H17   -1.736  -3.400  1.696
H18   1.620   -2.157  0.665
H19   1.606   -2.549  2.396
H20   0.773   -0.200  0.306
H21   -1.454  0.694   2.277
H22   -1.681  2.658   0.966
H23   -0.598  0.178   -1.508
H24   0.518   0.710   -3.636
H25   1.335   3.006   -4.072
H26   1.012   4.769   -2.363
H27   -0.093  4.229   -0.225

0.390 eV higher:
atom  x (Å)   y (Å)   z (Å)
C1    -0.935  -4.068  2.012
C2    0.313   -3.742  1.242
O3    0.814   -4.508  0.450
C4    0.974   -2.397  1.516
N5    0.005   -1.371  1.829
C6    0.039   -0.318  1.107
C7    -0.883  0.779   1.363
C8    -1.027  1.876   0.597
C9    -0.380  2.155   -0.693
C10   -0.213  1.174   -1.677
C11   0.391   1.557   -2.809
C12   0.857   2.770   -3.132
C13   0.674   3.761   -2.172
C14   0.052   3.457   -0.969
H15   -0.782  -3.881  3.074
H16   -1.210  -5.102  1.836
H17   -1.736  -3.400  1.696
H18   1.620   -2.157  0.665
H19   1.606   -2.549  2.396
H20   0.773   -0.200  0.306
H21   -1.454  0.694   2.277
H22   -1.681  2.658   0.966
H23   -0.598  0.178   -1.508
H24   0.518   0.710   -3.636
H25   1.335   3.006   -4.072
H26   1.012   4.769   -2.363
H27   -0.093  4.229   -0.225